Conformers of O=C(O)CSC(=O)Cc1ccc(F)cc1, calculated (gas phase, atoms numbered as in the SMILES, hydrogens last, ±0.1 kcal/mol)

conformer: shape, ΔE (kcal/mol)
1: O1-C2-O3-H16 178°; O1-C2-C4-S5 -107°; C2-C4-S5-C6 -83°; C4-S5-C6-O7 8°; S5-C6-C8-C9 101°; hydrogen bond O3-H···O7 1.82 Å, 0.00
2: O1-C2-O3-H16 1°; O1-C2-C4-S5 -14°; C2-C4-S5-C6 -70°; C4-S5-C6-O7 0°; S5-C6-C8-C9 95°, 0.15
3: O1-C2-O3-H16 1°; O1-C2-C4-S5 -20°; C2-C4-S5-C6 -69°; C4-S5-C6-O7 3°; S5-C6-C8-C9 101°, 0.17
4: O1-C2-O3-H16 -178°; O1-C2-C4-S5 106°; C2-C4-S5-C6 81°; C4-S5-C6-O7 -3°; S5-C6-C8-C9 97°; hydrogen bond O3-H···O7 1.83 Å, 0.22
5: O1-C2-O3-H16 0°; O1-C2-C4-S5 -2°; C2-C4-S5-C6 -177°; C4-S5-C6-O7 -3°; S5-C6-C8-C9 -94°, 1.24